# Bond strengths (computed, isolated molecules, 298.15 K, ±2 kJ/mol)

## CN(C)CC(=O)NCC(N)=O

{"bond": "C-N", "radicals_formed": "methyl radical ([CH3]) + C[N]CC(=O)NCC(N)=O", "bond_dissociation_enthalpy_kj_per_mol": 328}
{"bond": "C-N", "radicals_formed": "C[N]C + [CH2]C(=O)NCC(N)=O", "bond_dissociation_enthalpy_kj_per_mol": 328}
{"bond": "C-C", "radicals_formed": "[CH2]N(C)C + NC(=O)CN[C]=O", "bond_dissociation_enthalpy_kj_per_mol": 349}
{"bond": "C-N", "radicals_formed": "CN(C)C[C]=O + [NH]CC(N)=O", "bond_dissociation_enthalpy_kj_per_mol": 411}
{"bond": "C-N", "radicals_formed": "CN(C)CC([NH])=O + [CH2]C(N)=O", "bond_dissociation_enthalpy_kj_per_mol": 412}
{"bond": "C-C", "radicals_formed": "[CH2]NC(=O)CN(C)C + N[C]=O", "bond_dissociation_enthalpy_kj_per_mol": 345}
{"bond": "C-N", "radicals_formed": "CN(C)CC(=O)NC[C]=O + amino radical ([NH2])", "bond_dissociation_enthalpy_kj_per_mol": 423}
{"bond": "C-H", "radicals_formed": "[CH2]N(C)CC(=O)NCC(N)=O + hydrogen atom ([H])", "bond_dissociation_enthalpy_kj_per_mol": 395}
{"bond": "C-H", "radicals_formed": "CN(C)[CH]C(=O)NCC(N)=O + hydrogen atom ([H])", "bond_dissociation_enthalpy_kj_per_mol": 360}
{"bond": "N-H", "radicals_formed": "CN(C)CC(=O)[N]CC(N)=O + hydrogen atom ([H])", "bond_dissociation_enthalpy_kj_per_mol": 463}
{"bond": "C-H", "radicals_formed": "CN(C)CC(=O)N[CH]C(N)=O + hydrogen atom ([H])", "bond_dissociation_enthalpy_kj_per_mol": 359}
{"bond": "N-H", "radicals_formed": "CN(C)CC(=O)NCC([NH])=O + hydrogen atom ([H])", "bond_dissociation_enthalpy_kj_per_mol": 476}

## CN(C)CC(=O)NCC1CC1

{"bond": "C-N", "radicals_formed": "methyl radical ([CH3]) + C[N]CC(=O)NCC1CC1", "bond_dissociation_enthalpy_kj_per_mol": 329}
{"bond": "C-N", "radicals_formed": "C[N]C + [CH2]C(=O)NCC1CC1", "bond_dissociation_enthalpy_kj_per_mol": 329}
{"bond": "C-C", "radicals_formed": "[CH2]N(C)C + O=[C]NCC1CC1", "bond_dissociation_enthalpy_kj_per_mol": 341}
{"bond": "C-N", "radicals_formed": "CN(C)C[C]=O + [NH]CC1CC1", "bond_dissociation_enthalpy_kj_per_mol": 411}
{"bond": "C-N", "radicals_formed": "CN(C)CC([NH])=O + [CH2]C1CC1", "bond_dissociation_enthalpy_kj_per_mol": 408}
{"bond": "C-C", "radicals_formed": "[CH2]NC(=O)CN(C)C + [CH]1CC1", "bond_dissociation_enthalpy_kj_per_mol": 386}
{"bond": "C-H", "radicals_formed": "[CH2]N(C)CC(=O)NCC1CC1 + hydrogen atom ([H])", "bond_dissociation_enthalpy_kj_per_mol": 394}
{"bond": "C-H", "radicals_formed": "CN(C)[CH]C(=O)NCC1CC1 + hydrogen atom ([H])", "bond_dissociation_enthalpy_kj_per_mol": 364}
{"bond": "N-H", "radicals_formed": "CN(C)CC(=O)[N]CC1CC1 + hydrogen atom ([H])", "bond_dissociation_enthalpy_kj_per_mol": 466}
{"bond": "C-H", "radicals_formed": "CN(C)CC(=O)N[CH]C1CC1 + hydrogen atom ([H])", "bond_dissociation_enthalpy_kj_per_mol": 385}
{"bond": "C-H", "radicals_formed": "CN(C)CC(=O)NC[C]1CC1 + hydrogen atom ([H])", "bond_dissociation_enthalpy_kj_per_mol": 446}
{"bond": "C-H", "radicals_formed": "CN(C)CC(=O)NCC1[CH]C1 + hydrogen atom ([H])", "bond_dissociation_enthalpy_kj_per_mol": 456}

## CN(C)CC(=O)NCCO

{"bond": "C-N", "radicals_formed": "methyl radical ([CH3]) + C[N]CC(=O)NCCO", "bond_dissociation_enthalpy_kj_per_mol": 327}
{"bond": "C-N", "radicals_formed": "C[N]C + [CH2]C(=O)NCCO", "bond_dissociation_enthalpy_kj_per_mol": 329}
{"bond": "C-C", "radicals_formed": "[CH2]N(C)C + O=[C]NCCO", "bond_dissociation_enthalpy_kj_per_mol": 347}
{"bond": "C-N", "radicals_formed": "CN(C)C[C]=O + [NH]CCO", "bond_dissociation_enthalpy_kj_per_mol": 413}
{"bond": "C-N", "radicals_formed": "CN(C)CC([NH])=O + [CH2]CO", "bond_dissociation_enthalpy_kj_per_mol": 428}
{"bond": "C-C", "radicals_formed": "[CH2]NC(=O)CN(C)C + [CH2]O", "bond_dissociation_enthalpy_kj_per_mol": 344}
{"bond": "C-O", "radicals_formed": "[CH2]CNC(=O)CN(C)C + hydroxyl radical ([OH])", "bond_dissociation_enthalpy_kj_per_mol": 406}
{"bond": "C-H", "radicals_formed": "[CH2]N(C)CC(=O)NCCO + hydrogen atom ([H])", "bond_dissociation_enthalpy_kj_per_mol": 400}
{"bond": "C-H", "radicals_formed": "CN(C)[CH]C(=O)NCCO + hydrogen atom ([H])", "bond_dissociation_enthalpy_kj_per_mol": 375}
{"bond": "N-H", "radicals_formed": "CN(C)CC(=O)[N]CCO + hydrogen atom ([H])", "bond_dissociation_enthalpy_kj_per_mol": 465}
{"bond": "C-H", "radicals_formed": "CN(C)CC(=O)N[CH]CO + hydrogen atom ([H])", "bond_dissociation_enthalpy_kj_per_mol": 400}
{"bond": "C-H", "radicals_formed": "CN(C)CC(=O)NC[CH]O + hydrogen atom ([H])", "bond_dissociation_enthalpy_kj_per_mol": 388}
{"bond": "O-H", "radicals_formed": "CN(C)CC(=O)NCC[O] + hydrogen atom ([H])", "bond_dissociation_enthalpy_kj_per_mol": 443}

## CN(C)CC(=O)NCCl

{"bond": "C-N", "radicals_formed": "methyl radical ([CH3]) + C[N]CC(=O)NCCl", "bond_dissociation_enthalpy_kj_per_mol": 330}
{"bond": "C-N", "radicals_formed": "C[N]C + [CH2]C(=O)NCCl", "bond_dissociation_enthalpy_kj_per_mol": 337}
{"bond": "C-C", "radicals_formed": "[CH2]N(C)C + O=[C]NCCl", "bond_dissociation_enthalpy_kj_per_mol": 350}
{"bond": "C-N", "radicals_formed": "CN(C)C[C]=O + [NH]CCl", "bond_dissociation_enthalpy_kj_per_mol": 411}
{"bond": "C-N", "radicals_formed": "CN(C)CC([NH])=O + [CH2]Cl", "bond_dissociation_enthalpy_kj_per_mol": 415}
{"bond": "C-Cl", "radicals_formed": "[CH2]NC(=O)CN(C)C + chlorine atom ([Cl])", "bond_dissociation_enthalpy_kj_per_mol": 328}
{"bond": "C-H", "radicals_formed": "[CH2]N(C)CC(=O)NCCl + hydrogen atom ([H])", "bond_dissociation_enthalpy_kj_per_mol": 396}
{"bond": "C-H", "radicals_formed": "CN(C)[CH]C(=O)NCCl + hydrogen atom ([H])", "bond_dissociation_enthalpy_kj_per_mol": 374}
{"bond": "N-H", "radicals_formed": "CN(C)CC(=O)[N]CCl + hydrogen atom ([H])", "bond_dissociation_enthalpy_kj_per_mol": 475}
{"bond": "C-H", "radicals_formed": "CN(C)CC(=O)N[CH]Cl + hydrogen atom ([H])", "bond_dissociation_enthalpy_kj_per_mol": 398}

## CN(C)CC(=O)NCF

{"bond": "C-N", "radicals_formed": "methyl radical ([CH3]) + C[N]CC(=O)NCF", "bond_dissociation_enthalpy_kj_per_mol": 329}
{"bond": "C-N", "radicals_formed": "C[N]C + [CH2]C(=O)NCF", "bond_dissociation_enthalpy_kj_per_mol": 328}
{"bond": "C-C", "radicals_formed": "[CH2]N(C)C + O=[C]NCF", "bond_dissociation_enthalpy_kj_per_mol": 346}
{"bond": "C-N", "radicals_formed": "CN(C)C[C]=O + [NH]CF", "bond_dissociation_enthalpy_kj_per_mol": 408}
{"bond": "C-N", "radicals_formed": "CN(C)CC([NH])=O + [CH2]F", "bond_dissociation_enthalpy_kj_per_mol": 440}
{"bond": "C-F", "radicals_formed": "[CH2]NC(=O)CN(C)C + fluorine atom ([F])", "bond_dissociation_enthalpy_kj_per_mol": 457}
{"bond": "C-H", "radicals_formed": "[CH2]N(C)CC(=O)NCF + hydrogen atom ([H])", "bond_dissociation_enthalpy_kj_per_mol": 395}
{"bond": "C-H", "radicals_formed": "CN(C)[CH]C(=O)NCF + hydrogen atom ([H])", "bond_dissociation_enthalpy_kj_per_mol": 374}
{"bond": "N-H", "radicals_formed": "CN(C)CC(=O)[N]CF + hydrogen atom ([H])", "bond_dissociation_enthalpy_kj_per_mol": 474}
{"bond": "C-H", "radicals_formed": "CN(C)CC(=O)N[CH]F + hydrogen atom ([H])", "bond_dissociation_enthalpy_kj_per_mol": 413}

## CN(C)CC(=O)NCO

{"bond": "C-N", "radicals_formed": "methyl radical ([CH3]) + C[N]CC(=O)NCO", "bond_dissociation_enthalpy_kj_per_mol": 328}
{"bond": "C-N", "radicals_formed": "C[N]C + [CH2]C(=O)NCO", "bond_dissociation_enthalpy_kj_per_mol": 326}
{"bond": "C-C", "radicals_formed": "[CH2]N(C)C + O=[C]NCO", "bond_dissociation_enthalpy_kj_per_mol": 347}
{"bond": "C-N", "radicals_formed": "CN(C)C[C]=O + [NH]CO", "bond_dissociation_enthalpy_kj_per_mol": 415}
{"bond": "C-N", "radicals_formed": "CN(C)CC([NH])=O + [CH2]O", "bond_dissociation_enthalpy_kj_per_mol": 426}
{"bond": "C-O", "radicals_formed": "[CH2]NC(=O)CN(C)C + hydroxyl radical ([OH])", "bond_dissociation_enthalpy_kj_per_mol": 387}
{"bond": "C-H", "radicals_formed": "[CH2]N(C)CC(=O)NCO + hydrogen atom ([H])", "bond_dissociation_enthalpy_kj_per_mol": 393}
{"bond": "C-H", "radicals_formed": "CN(C)[CH]C(=O)NCO + hydrogen atom ([H])", "bond_dissociation_enthalpy_kj_per_mol": 370}
{"bond": "N-H", "radicals_formed": "CN(C)CC(=O)[N]CO + hydrogen atom ([H])", "bond_dissociation_enthalpy_kj_per_mol": 467}
{"bond": "C-H", "radicals_formed": "CN(C)CC(=O)N[CH]O + hydrogen atom ([H])", "bond_dissociation_enthalpy_kj_per_mol": 386}
{"bond": "O-H", "radicals_formed": "CN(C)CC(=O)NC[O] + hydrogen atom ([H])", "bond_dissociation_enthalpy_kj_per_mol": 449}

## CN(C)CC(=O)NCS

{"bond": "C-N", "radicals_formed": "methyl radical ([CH3]) + C[N]CC(=O)NCS", "bond_dissociation_enthalpy_kj_per_mol": 329}
{"bond": "C-N", "radicals_formed": "C[N]C + [CH2]C(=O)NCS", "bond_dissociation_enthalpy_kj_per_mol": 328}
{"bond": "C-C", "radicals_formed": "[CH2]N(C)C + O=[C]NCS", "bond_dissociation_enthalpy_kj_per_mol": 348}
{"bond": "C-N", "radicals_formed": "CN(C)C[C]=O + [NH]CS", "bond_dissociation_enthalpy_kj_per_mol": 412}
{"bond": "C-N", "radicals_formed": "CN(C)CC([NH])=O + [CH2]S", "bond_dissociation_enthalpy_kj_per_mol": 396}
{"bond": "C-S", "radicals_formed": "[CH2]NC(=O)CN(C)C + sulfanyl radical ([SH])", "bond_dissociation_enthalpy_kj_per_mol": 289}
{"bond": "C-H", "radicals_formed": "[CH2]N(C)CC(=O)NCS + hydrogen atom ([H])", "bond_dissociation_enthalpy_kj_per_mol": 393}
{"bond": "C-H", "radicals_formed": "CN(C)[CH]C(=O)NCS + hydrogen atom ([H])", "bond_dissociation_enthalpy_kj_per_mol": 377}
{"bond": "N-H", "radicals_formed": "CN(C)CC(=O)[N]CS + hydrogen atom ([H])", "bond_dissociation_enthalpy_kj_per_mol": 468}
{"bond": "C-H", "radicals_formed": "CN(C)CC(=O)N[CH]S + hydrogen atom ([H])", "bond_dissociation_enthalpy_kj_per_mol": 385}
{"bond": "S-H", "radicals_formed": "CN(C)CC(=O)NC[S] + hydrogen atom ([H])", "bond_dissociation_enthalpy_kj_per_mol": 370}

## CN(C)CC(=O)NC[N+](=O)[O-]

{"bond": "C-N", "radicals_formed": "methyl radical ([CH3]) + C[N]CC(=O)NC[N+](=O)[O-]", "bond_dissociation_enthalpy_kj_per_mol": 332}
{"bond": "C-N", "radicals_formed": "C[N]C + [CH2]C(=O)NC[N+](=O)[O-]", "bond_dissociation_enthalpy_kj_per_mol": 332}
{"bond": "C-C", "radicals_formed": "[CH2]N(C)C + O=[C]NC[N+](=O)[O-]", "bond_dissociation_enthalpy_kj_per_mol": 358}
{"bond": "C-N", "radicals_formed": "CN(C)C[C]=O + [NH]C[N+](=O)[O-]", "bond_dissociation_enthalpy_kj_per_mol": 413}
{"bond": "C-N", "radicals_formed": "CN(C)CC([NH])=O + [CH2][N+](=O)[O-]", "bond_dissociation_enthalpy_kj_per_mol": 426}
{"bond": "C-H", "radicals_formed": "[CH2]N(C)CC(=O)NC[N+](=O)[O-] + hydrogen atom ([H])", "bond_dissociation_enthalpy_kj_per_mol": 398}
{"bond": "C-H", "radicals_formed": "CN(C)[CH]C(=O)NC[N+](=O)[O-] + hydrogen atom ([H])", "bond_dissociation_enthalpy_kj_per_mol": 373}
{"bond": "N-H", "radicals_formed": "CN(C)CC(=O)[N]C[N+](=O)[O-] + hydrogen atom ([H])", "bond_dissociation_enthalpy_kj_per_mol": 480}
{"bond": "C-H", "radicals_formed": "CN(C)CC(=O)N[CH][N+](=O)[O-] + hydrogen atom ([H])", "bond_dissociation_enthalpy_kj_per_mol": 371}
{"bond": "C-N", "radicals_formed": "[CH2]NC(=O)CN(C)C + O=[N+][O-]", "bond_dissociation_enthalpy_kj_per_mol": 235}